Tautomers, computed (isolated molecules, 298.15 K, from a machine-learned potential, ±0.4 kcal/mol)

tautomer A	tautomer B	ΔH (A to B) (kcal/mol)	ΔG (A to B) (kcal/mol)	B at equilibrium (%)
CC(=O)NCOCF	CC(O)=NCOCF	12.7	13.6	<1
CC(=O)NCOCF	C=C(O)NCOCF	23.5	24.1	<1
CC(=O)NCOCN	C=C(O)NCOCN	25.3	26.8	<1
CC(=O)NCOCN	CC(O)=NCOCN	12.3	12.8	<1
CC(=O)OCOCBr	C=C(O)OCOCBr	27.5	27.9	<1
CC(=O)OCOCC#N	C=C(O)OCOCC#N	25.7	25.6	<1
CC(=O)OCOCC=O	CC(=O)OCOC=CO	5.2	5.1	<1
CC(=O)OCOCC=O	C=C(O)OCOCC=O	25.8	25.7	<1
CC(=O)OCOCC=O	C=C(O)OCOC=CO	32.2	32.7	<1
CC(=O)OCOCCN	C=C(O)OCOCCN	25.8	25.6	<1
CC(=O)OCOCCO	C=C(O)OCOCCO	25.4	25.4	<1
CC(=O)OCOCN	C=C(O)OCOCN	24.4	25.1	<1
CC(=O)OCOCS	C=C(O)OCOCS	26.8	27.2	<1
CC(C)COCC(=O)O	CC(C)COC=C(O)O	23.8	23.3	<1
CC(C)COCC(N)=O	CC(C)COCC(=N)O	12.2	12.6	<1
CC(C)COCC(N)=O	CC(C)COC=C(N)O	24.6	24.9	<1
CCCOCC(=O)OC	CCCOC=C(O)OC	24.9	25.1	<1